Reaction enthalpies from bond strengths, calculated (gas phase, 298.15 K, bond dissociation enthalpies in kJ/mol, ±2 kJ/mol)

N#CN1CCN(C(N)=O)CC1 + OO -> N#CN1CCN(C(=O)O)CC1 + NO
Broken: C-N in N#CN1CCN(C(N)=O)CC1 399.3, O-O in OO 209.5
Formed: C-O in N#CN1CCN(C(=O)O)CC1 453.9, N-O in NO 265.9
ΔH = 608.8 - 719.8 = -111.0 kJ/mol